**Enthalpies of homolysis (calculated, isolated molecules, 298.15 K, some bonds left out, from a machine-learned potential, ±0.5 kcal/mol)**

CCOC1C(Br)C1NO:

bond	radicals formed	enthalpy of homolysis (kcal/mol)
C-C	[CH3] + [CH2]OC1C(Br)C1NO	88.7
C-O	CC[O] + ONC1[CH]C1Br	93.4
C-Br	CCOC1[CH]C1NO + [Br]	77.8
C-N	CCOC1[CH]C1Br + [NH]O	77.7
N-O	CCOC1C([NH])C1Br + [OH]	57.7
C-H	[CH2]COC1C(Br)C1NO + [H]	102.7
C-H	C[CH]OC1C(Br)C1NO + [H]	96.2
C-H	CCO[C]1C(Br)C1NO + [H]	101.8
C-H	CCOC1[C](Br)C1NO + [H]	106.4
C-H	CCOC1[C](NO)C1Br + [H]	99.8
N-H	CCOC1C(Br)C1[N]O + [H]	81.7
O-H	CCOC1C(Br)C1N[O] + [H]	76.8

CCOC1C(C)N1C(=O)OC:

bond	radicals formed	enthalpy of homolysis (kcal/mol)
C-C	[CH3] + [CH2]OC1C(C)N1C(=O)OC	89.1
C-O	CC[O] + COC(=O)N1[CH]C1C	96.3
C-C	CCOC1[CH]N1C(=O)OC + [CH3]	98.6
C-N	CCOC1[N]C1C + CO[C]=O	93.3
C-O	CCOC1C(C)N1[C]=O + C[O]	100.5
C-O	CCOC1C(C)N1C([O])=O + [CH3]	86.5
C-H	[CH2]COC1C(C)N1C(=O)OC + [H]	103.2
C-H	C[CH]OC1C(C)N1C(=O)OC + [H]	97.2
C-H	CCO[C]1C(C)N1C(=O)OC + [H]	103.1
C-H	CCOC1[C](C)N1C(=O)OC + [H]	104.3
C-H	[CH2]C1C(OCC)N1C(=O)OC + [H]	100.6
C-H	[CH2]OC(=O)N1C(C)C1OCC + [H]	99.4